# (AgBr)4 clusters (±0.05 eV), calculated

| isomer | shape | neighbours per atom | relative energy (eV) |
| --- | --- | --- | --- |
| A | flattened | 2.0 | 0.0 |
| B | flat | 2.0 | 0.1 |
| C | round | 2.2 | 0.5 |
| D | round | 3.0 | 0.6 |
| E | compact | 2.0 | 3.4 |
| F | flat | 1.8 | 3.5 |

Isomer A (Å):
8
Ag4Br4
Ag     -0.330      0.806     -2.145
Br      1.637      2.184     -2.692
Br      1.219      2.693      2.190
Ag      1.422      2.428     -0.250
Ag     -0.614     -1.367     -0.029
Br     -2.307     -0.568     -1.629
Br      1.068     -2.191      1.570
Ag      1.138      0.253      1.865

Neighbours:
Ag: 4 with 2 Br
Br: 4 with 2 Ag

Isomer B (Å):
Br (2.00, -1.95, 1.75); Br (-0.38, 2.33, 1.97); Ag (0.78, 0.18, 1.74); Br (-1.94, 1.65, -2.63); Br (1.29, -2.01, -3.10); Ag (-1.08, 1.89, -0.34); Ag (-0.29, -0.17, -2.74); Ag (1.57, -1.88, -0.66)

Neighbours:
Ag: 4 with 2 Br
Br: 4 with 2 Ag

Isomer C (Å):
8
Ag4Br4
Ag      1.560     -2.267     -0.760
Br      3.076      1.294      1.416
Br      0.338     -0.474     -2.299
Ag      1.581      0.758     -0.594
Ag      3.999     -0.717      0.127
Ag      1.664     -0.792      1.881
Br      0.463     -2.897      1.581
Br      4.136     -2.785     -1.167

Neighbours:
Ag: 3 with 2 Br, 1 with 3 Br
Br: 3 with 2 Ag, 1 with 3 Ag

---

# (CdO)5 clusters (machine-learned potential, ±0.05 eV)

| isomer | shape | neighbours per atom | relative energy (eV) |
| --- | --- | --- | --- |
| A | flat | 2.0 | 0.0 |
| B | flat | 2.4 | 1.4 |
| C | compact | 2.6 | 1.8 |
| D | flattened | 2.2 | 2.4 |
| E | flattened | 2.0 | 2.5 |
| F | compact | 2.2 | 2.5 |
| G | flattened | 2.6 | 2.6 |

Isomer A (Å):
atom,x,y,z
O,3.465,1.398,1.357
Cd,2.565,-0.329,1.639
O,1.608,-2.033,1.864
O,1.519,3.444,-1.382
O,-1.543,1.276,-2.567
Cd,-1.549,-0.429,-1.586
Cd,2.521,2.453,-0.009
O,-1.489,-2.109,-0.562
Cd,0.050,-2.112,0.664
Cd,-0.023,2.389,-2.001

Neighbours:
Cd: 5 with 2 O
O: 5 with 2 Cd

Isomer B (Å):
atom,x,y,z
O,-2.835,0.914,3.842
Cd,-1.362,2.317,3.654
O,-2.401,-0.170,-3.778
O,-2.054,0.017,-0.027
Cd,-2.439,0.360,1.915
Cd,-0.464,1.891,-0.201
O,0.069,2.337,-2.094
Cd,-1.021,1.229,-3.310
Cd,-2.691,-0.516,-1.825
O,-0.623,1.928,1.802

Neighbours:
Cd: 3 with 2 O, 2 with 3 O
O: 3 with 2 Cd, 2 with 3 Cd

Isomer C (Å):
10
Cd5O5
O      -2.615      1.815     -0.866
Cd      0.192     -1.476      1.122
Cd     -1.127      1.301     -2.133
O      -0.663     -0.745     -0.588
O      -0.625      0.258      2.381
Cd      1.396      0.093     -1.223
O       2.150     -0.344      0.736
Cd     -1.821      0.796      0.683
O       0.743      1.069     -2.863
Cd      1.251      1.026      1.991

Neighbours:
Cd: 3 with 3 O, 2 with 2 O
O: 3 with 3 Cd, 2 with 2 Cd

---

# (LiBr)4 clusters (±0.05 eV)

isomer: A, B, C, D
shape: round, long, flat, flat
neighbours per atom: 3.0, 2.5, 2.5, 2.0
relative energy (eV): 0.0, 0.7, 0.8, 0.9

Isomer A (Å):
Li -0.547 2.815 -0.847
Br -0.089 -1.021 -2.466
Li -1.493 0.943 -2.951
Br 1.138 1.422 0.277
Li 1.362 0.939 -2.127
Br -2.582 1.432 -0.800
Li -0.723 -0.094 -0.277
Br 0.133 2.772 -3.213

Neighbours:
Br: 4 with 3 Li
Li: 4 with 3 Br

Isomer B (Å):
8
Li4Br4
Li     -1.263     -0.938      0.508
Li      1.580      0.193      0.544
Br      2.834      1.198     -1.219
Br      0.697     -1.967     -0.524
Br     -3.321      0.106     -0.090
Li     -2.220      1.627      1.246
Li      1.891     -0.696     -2.132
Br     -0.197      0.753      2.121

Neighbours:
Br: 2 with 2 Li, 2 with 3 Li
Li: 2 with 3 Br, 2 with 2 Br

Isomer C (Å):
8
Li4Br4
Li      1.119     -0.120     -0.819
Br      0.999     -1.836     -2.463
Li      1.323      2.877     -0.041
Br      1.674      4.473      1.691
Li      0.742      2.632      2.710
Br      2.188      1.850     -2.077
Li      1.848      0.013     -3.536
Br      0.171      0.926      1.166

Neighbours:
Br: 2 with 2 Li, 2 with 3 Li
Li: 2 with 3 Br, 2 with 2 Br

---

# (SrO)6 clusters (machine-learned potential, ±0.05 eV)

| isomer | shape | neighbours per atom | relative energy (eV) |
| --- | --- | --- | --- |
| A | compact | 3.3 | 0.0 |
| B | compact | 3.0 | 0.4 |
| C | round | 3.0 | 2.3 |
| D | compact | 3.0 | 2.7 |
| E | compact | 3.0 | 2.8 |
| F | long | 3.0 | 2.9 |
| G | compact | 2.8 | 3.0 |
| H | compact | 3.2 | 3.4 |

Isomer A (Å):
atom,x,y,z
O,0.672,-1.197,-2.921
Sr,2.580,-0.644,-1.830
Sr,-0.554,-1.738,-0.971
O,1.433,-0.907,0.222
Sr,-0.108,0.925,-3.082
O,1.781,1.472,-1.958
O,-1.556,-1.746,1.173
O,-1.208,0.635,-1.007
Sr,-2.354,0.371,1.046
Sr,0.335,-1.200,2.296
Sr,0.779,1.466,0.185
O,-0.446,0.922,2.136

Neighbours:
O: 4 with 3 Sr, 2 with 4 Sr
Sr: 4 with 3 O, 2 with 4 O

Isomer B (Å):
Sr 0.565 -2.910 2.491
O -1.857 0.264 0.271
O -0.385 -1.582 -1.791
Sr 2.519 -0.335 1.502
O 1.137 1.170 0.465
Sr 0.920 -3.218 -0.856
O 2.214 -2.525 0.902
Sr -2.159 -1.925 -0.333
O -0.781 -3.430 0.710
Sr -0.206 0.652 -1.316
O 0.750 -0.677 2.966
Sr -0.562 0.952 2.032

Neighbours:
O: 6 with 3 Sr
Sr: 6 with 3 O

Isomer C (Å):
Sr (-2.22, 1.46, 7.56); O (1.27, -0.94, 6.35); Sr (2.80, 0.51, 5.93); O (-1.83, -0.62, 6.64); Sr (-0.30, -1.42, 8.00); O (-0.68, 0.44, 9.35); O (-0.51, 3.30, 8.10); Sr (-0.52, 0.24, 4.93); O (1.41, 1.92, 5.09); Sr (-0.04, 3.57, 5.83); O (-1.69, 2.17, 5.43); Sr (0.30, 2.29, 9.82)

Neighbours:
O: 6 with 3 Sr
Sr: 2 with 4 O, 2 with 2 O, 2 with 3 O